Enthalpies of isomers (calculated, gas phase, 298.15 K, ±1.3 kJ/mol)

C12H13NO2:

isomer                      relative enthalpy (kJ/mol)
C=C/C=N\OC(=O)Cc1ccc(C)cc1  4
C=C/C=N/OC(=O)Cc1ccc(C)cc1  0

C7H13N:

isomer                       relative enthalpy (kJ/mol)
C1C[C@@H]2CCN[C@@H]2C1       0
CN[C@@H]1C[C@@H]2CC[C@@H]21  178
C1CN[C@@H]2CC[C@@H]2C1       76
C=C[C@@H]1CN[C@@H](C)C1      66
C1C[C@@H]2C[C@@H]2CCN1       100
C1CC[C@@H]2C[C@@H]2NC1       104